# Reaction energies, calculated (gas phase, 298.15 K, from a machine-learned potential, ±0.03 eV)

reaction	type	reaction enthalpy (eV)	ΔG (eV)
CC(=CB(O)O)c1ccc(C(F)(F)F)cc1 + hydrogen bromide (Br) ⇌ CC(c1ccc(C(F)(F)F)cc1)C(Br)B(O)O	addition of hydrogen bromide to the C=C bond	-0.590	-0.085
CC(=CB(O)O)c1ccc(C(F)(F)F)cc1 + hydrogen chloride (Cl) ⇌ CC(c1ccc(C(F)(F)F)cc1)C(Cl)B(O)O	addition of hydrogen chloride to the C=C bond	-0.495	0.001
CC(=CB(O)O)c1ccc(C(F)(F)F)cc1 + chlorine (ClCl) ⇌ CC(=CB(O)O)c1ccc(C(F)(F)F)c(Cl)c1 + hydrogen chloride (Cl)	chlorination of the aromatic ring	-1.116	-1.085
CC(=CB(O)O)c1ccc(C(F)(F)F)cc1 + hydrogen ([H][H]) ⇌ CC(CB(O)O)c1ccc(C(F)(F)F)cc1	hydrogenation of the C=C bond	-1.091	-0.699
CC(=CB(O)O)c1ccc(Cl)cc1 + 1,3-butadiene (C=CC=C) ⇌ CC1(c2ccc(Cl)cc2)CC=CCC1B(O)O	Diels-Alder reaction with 1,3-butadiene	-1.420	-0.725
CC(=CB(O)O)c1ccc(Cl)cc1 + nitric acid (O[N+](=O)[O-]) ⇌ CC(=CB(O)O)c1ccc(Cl)c([N+](=O)[O-])c1 + water (O)	nitration of the aromatic ring with nitric acid	-0.986	-0.923
CC(=CB(O)O)c1ccc(Cl)cc1 + hydrogen chloride (Cl) ⇌ CC(Cl)(CB(O)O)c1ccc(Cl)cc1	addition of hydrogen chloride to the C=C bond	-0.564	-0.057
CC(=CB(O)O)c1ccc(Cl)cc1 + hydrogen bromide (Br) ⇌ CC(Br)(CB(O)O)c1ccc(Cl)cc1	addition of hydrogen bromide to the C=C bond	-0.584	-0.076
CC(=CBr)Oc1ccccc1 + bromine (BrBr) ⇌ CC(Br)(Oc1ccccc1)C(Br)Br	addition of bromine to the C=C bond	-0.976	-0.416
CC(=CBr)Oc1ccccc1 + chlorine (ClCl) ⇌ CC(=CBr)Oc1cccc(Cl)c1 + hydrogen chloride (Cl)	chlorination of the aromatic ring	-1.255	-1.196
CC(=CBr)Oc1ccccc1 + hydrogen chloride (Cl) ⇌ CC(Cl)(CBr)Oc1ccccc1	addition of hydrogen chloride to the C=C bond	-0.716	-0.200
CC(=CBr)Oc1ccccc1 + hydrogen ([H][H]) ⇌ CC(CBr)Oc1ccccc1	hydrogenation of the C=C bond	-1.294	-0.877
CC(=CC#N)c1ccco1 + chlorine (ClCl) ⇌ CC(=CC#N)c1occc1Cl + hydrogen chloride (Cl)	chlorination of the aromatic ring	-0.961	-0.909
CC(=CC#N)c1ccco1 + water (O) ⇌ CC(O)(CC#N)c1ccco1	addition of water to the C=C bond	-0.208	0.293
CC(=CC#N)c1ccco1 + hydrogen bromide (Br) ⇌ CC(c1ccco1)C(Br)C#N	addition of hydrogen bromide to the C=C bond	-0.196	0.279
CC(=CC#N)c1ccco1 + chlorine (ClCl) ⇌ CC(=CC#N)c1ccc(Cl)o1 + hydrogen chloride (Cl)	chlorination of the aromatic ring	-1.138	-1.120
CC(=CC(=O)O)P(C)C + methanol (CO) ⇌ COC(=O)C=C(C)P(C)C + water (O)	esterification with methanol	-0.212	-0.159
CC(=CC(=O)O)P(C)C + bromine (BrBr) ⇌ CP(C)C(C)(Br)C(Br)C(=O)O	addition of bromine to the C=C bond	-0.909	-0.379
CC(=CC(=O)O)P(C)C ⇌ C=C(C)P(C)C + carbon dioxide (O=C=O)	loss of carbon dioxide	-0.190	-0.656
CC(=CC(=O)O)P(C)C + hydrogen chloride (Cl) ⇌ CC(C(Cl)C(=O)O)P(C)C	addition of hydrogen chloride to the C=C bond	-0.301	0.177
CC(=CC(=O)O)[N+](=O)[O-] + 1,3-butadiene (C=CC=C) ⇌ CC1([N+](=O)[O-])CC=CCC1C(=O)O	Diels-Alder reaction with 1,3-butadiene	-1.845	-1.169
CC(=CC(=O)O)[N+](=O)[O-] + methane (C) ⇌ CC=C(C)[N+](=O)[O-] + formic acid (O=CO)	exchange of groups with methane	0.242	0.145
CC(=CC(=O)O)[N+](=O)[O-] + hydrogen ([H][H]) ⇌ CC(CC(=O)O)[N+](=O)[O-]	hydrogenation of the C=C bond	-1.389	-1.011
CC(=CC(=O)O)[N+](=O)[O-] + water (O) ⇌ CC(O)(CC(=O)O)[N+](=O)[O-]	addition of water to the C=C bond	-0.804	-0.288
CC(=CC(=O)O)c1ccc([N+](=O)[O-])cc1 + 1,3-butadiene (C=CC=C) ⇌ CC1(c2ccc([N+](=O)[O-])cc2)CC=CCC1C(=O)O	Diels-Alder reaction with 1,3-butadiene	-1.520	-0.813
CC(=CC(=O)O)c1ccc([N+](=O)[O-])cc1 + methane (C) ⇌ ethane (CC) + O=C(O)C=Cc1ccc([N+](=O)[O-])cc1	exchange of groups with methane	0.160	0.121
CC(=CC(=O)O)c1ccc([N+](=O)[O-])cc1 + nitric acid (O[N+](=O)[O-]) ⇌ CC(=CC(=O)O)c1ccc([N+](=O)[O-])cc1[N+](=O)[O-] + water (O)	nitration of the aromatic ring with nitric acid	-1.092	-1.003
CC(=CC(=O)O)c1ccc([N+](=O)[O-])cc1 + hydrogen chloride (Cl) ⇌ CC(Cl)(CC(=O)O)c1ccc([N+](=O)[O-])cc1	addition of hydrogen chloride to the C=C bond	-0.469	0.044
CC(=CC(=O)O)c1ccncc1 + nitric acid (O[N+](=O)[O-]) ⇌ CC(=CC(=O)O)c1ccncc1[N+](=O)[O-] + water (O)	nitration of the aromatic ring with nitric acid	-1.122	-1.041
CC(=CC(=O)O)c1ccncc1 + hydrogen chloride (Cl) ⇌ CC(Cl)(CC(=O)O)c1ccncc1	addition of hydrogen chloride to the C=C bond	-0.467	0.042
CC(=CC(=O)O)c1ccncc1 + water (O) ⇌ CC(c1ccncc1)C(O)C(=O)O	addition of water to the C=C bond	-0.338	0.183
CC(=CC(=O)O)c1ccncc1 + nitric acid (O[N+](=O)[O-]) ⇌ CC(=CC(=O)O)c1ccnc([N+](=O)[O-])c1 + water (O)	nitration of the aromatic ring with nitric acid	-1.225	-1.155
CC(=CC(C)(C)C)OC(F)(F)F + bromine (BrBr) ⇌ CC(C)(C)C(Br)C(C)(Br)OC(F)(F)F	addition of bromine to the C=C bond	-0.807	-0.248
CC(=CC(C)(C)C)OC(F)(F)F + water (O) ⇌ CC(C)(C)CC(C)(O)OC(F)(F)F	addition of water to the C=C bond	-0.645	-0.112
CC(=CC(C)(C)C)OC(F)(F)F + methane (C) ⇌ C=C(C)OC(F)(F)F + neopentane (CC(C)(C)C)	exchange of groups with methane	0.040	-0.003
CC(=CC(C)(C)C)OC(F)(F)F + hydrogen bromide (Br) ⇌ CC(OC(F)(F)F)C(Br)C(C)(C)C	addition of hydrogen bromide to the C=C bond	-0.652	-0.153
CC(=CC(C)C)c1ccc(C(F)(F)F)cc1 + hydrogen ([H][H]) ⇌ CC(C)CC(C)c1ccc(C(F)(F)F)cc1	hydrogenation of the C=C bond	-1.165	-0.766
CC(=CC(C)C)c1ccc(C(F)(F)F)cc1 + hydrogen bromide (Br) ⇌ CC(C)C(Br)C(C)c1ccc(C(F)(F)F)cc1	addition of hydrogen bromide to the C=C bond	-0.660	-0.148
CC(=CC(C)C)c1ccc(C(F)(F)F)cc1 + chlorine (ClCl) ⇌ CC(=CC(C)CCl)c1ccc(C(F)(F)F)cc1 + hydrogen chloride (Cl)	chlorination of a saturated carbon	-1.263	-1.224
CC(=CC(C)C)c1ccc(C(F)(F)F)cc1 + methane (C) ⇌ C=C(C)c1ccc(C(F)(F)F)cc1 + isobutane (CC(C)C)	exchange of groups with methane	0.152	0.085
CC(=CC(F)F)CCl + hydrogen bromide (Br) ⇌ CC(CCl)C(Br)C(F)F	addition of hydrogen bromide to the C=C bond	-0.665	-0.138
CC(=CC(F)F)CCl + bromine (BrBr) ⇌ CC(Br)(CCl)C(Br)C(F)F	addition of bromine to the C=C bond	-1.116	-0.547
CC(=CC(F)F)CCl + chlorine (ClCl) ⇌ CC(=CC(F)(F)Cl)CCl + hydrogen chloride (Cl)	chlorination of a saturated carbon	-1.261	-1.218
CC(=CC(F)F)CCl + water (O) ⇌ CC(O)(CCl)CC(F)F	addition of water to the C=C bond	-0.675	-0.134
CC(=CC(N)=O)C(F)F + hydrogen chloride (Cl) ⇌ CC(C(F)F)C(Cl)C(N)=O	addition of hydrogen chloride to the C=C bond	-0.641	-0.140
CC(=CC(N)=O)C(F)F + hydrogen bromide (Br) ⇌ CC(C(F)F)C(Br)C(N)=O	addition of hydrogen bromide to the C=C bond	-0.708	-0.202
CC(=CC(N)=O)C(F)F + bromine (BrBr) ⇌ CC(Br)(C(F)F)C(Br)C(N)=O	addition of bromine to the C=C bond	-0.995	-0.445
CC(=CC(N)=O)C(F)F + hydrogen ([H][H]) ⇌ CC(CC(N)=O)C(F)F	hydrogenation of the C=C bond	-1.335	-0.951